Isomers, computed (isolated molecules, 298.15 K)

C11H17N5O6S2 (±0.3 kcal/mol)

isomer: enthalpy above the lowest of these (kcal/mol)
- COCN[C@]1(C(=O)O)NCSC[C@]1(O)Sc1noc(NC(C)=O)n1: 0.0
- COCN[C@]1(C(=O)O)NCSC[C@@]1(O)Sc1noc(NC(C)=O)n1: 0.4

C10H18O2S (±0.2 kcal/mol)

- CC(C)[C@H]1C=CCC[C@@H]1S(C)(=O)=O: 0.0
- CC(C)[C@H]1C=CCC[C@H]1S(C)(=O)=O: 1.4

C7H9F3O2 (±0.5 kcal/mol)

- O=C(O)[C@H]1CC[C@H](C(F)(F)F)C1: 0.0
- CC(=O)[C@H]1CC[C@@H]1OC(F)(F)F: 35.7
- OC[C@H]1C[C@@H]1/C=C\OC(F)(F)F: 59.7
- OC/C=C/[C@H]1C[C@H]1OC(F)(F)F: 60.9
- CO[C@H]1C[C@H]1/C=C\OC(F)(F)F: 69.1

C17H22N2O4 (±0.3 kcal/mol)

- CC(C)(C)[C@H]1[C@H]2CN[C@H](C(=O)Oc3ccccc3[N+](=O)[O-])C[C@H]21: 0.0
- CC(C)(C)[C@H]1[C@H]2CN[C@@H](C(=O)Oc3ccccc3[N+](=O)[O-])C[C@H]21: 0.3
- CC(C)(C)[C@H]1[C@H]2CN[C@@H](C(=O)Oc3ccccc3[N+](=O)[O-])C[C@@H]21: 22.7

C11H14O (±0.5 kcal/mol)

- CCCC(=O)Cc1ccccc1: 0.0
- phenoxycyclopentane, c1ccc(OC2CCCC2)cc1: 8.0
- OCc1ccc(C2CCC2)cc1: 23.1
- C=C(C)[C@H](OC)c1ccccc1: 24.3
- CC(=O)CC1=C[C@H]2C=CC[C@@H]1C2: 24.6
- C=C(C)c1ccc(COC)cc1: 24.7
- COC[C@H]1C[C@H]1c1ccccc1: 33.9
- CC(C)(C)CC#Cc1ccco1: 47.9
- C#C[C@H]1C=CCC[C@H]1CC(C)=O: 48.3
- CC#C/C(=C\CC(C)=O)C1CC1: 67.7
- C#CC(=O)/C(=C\C=C)C(C)(C)C: 70.6
- C#CC[C@H](/C=C/C(=C)C)OC=C: 85.4

C13H18 (±0.6 kcal/mol)

- C[C@H]1CCC[C@@H](c2ccccc2)C1: 0.0
- C=C(C)[C@H](c1ccccc1)C(C)C: 17.7